Computed geometry and vibrations (gas phase, Å, at the energy minimum):

CP(C)[C@]1(Br)CCCC[C@H]2CCC[C@H]([Si](C)(C)C)[C@H]21, C16H32BrPSi:

51
CP(C)[C@]1(Br)CCCC[C@H]2CCC[C@H]([Si](C)(C)C)[C@H]21
C -0.6584 3.8947 1.9856
P 0.4654 3.0096 0.8410
C -0.1101 3.6947 -0.7580
C -0.2544 1.2664 0.8069
Br -2.2440 1.3962 0.6106
C -0.0019 0.6007 2.1575
C 1.4742 0.4364 2.5295
C 2.2022 -0.6190 1.7063
C 2.6856 -0.1996 0.3146
C 1.7733 0.6320 -0.6161
C 2.1151 0.3297 -2.0798
C 1.6216 -1.0429 -2.5180
C 0.1517 -1.2527 -2.1716
C -0.1470 -0.9952 -0.6716
Si -1.7849 -1.9069 -0.3056
C -3.1796 -1.4080 -1.4479
C -1.3828 -3.7061 -0.6967
C -2.3480 -1.9962 1.4811
C 0.2402 0.4926 -0.4353
H -0.5926 3.4663 2.9847
H -0.3024 4.9237 2.0445
H -1.6959 3.8865 1.6578
H -1.1694 3.5050 -0.9324
H 0.4748 3.2849 -1.5805
H 0.0605 4.7712 -0.7321
H -0.5057 1.1850 2.9290
H -0.4742 -0.3820 2.1579
H 1.4995 0.1321 3.5780
H 1.9963 1.3935 2.4691
H 3.0844 -0.9475 2.2599
H 1.5559 -1.4976 1.6358
H 2.9885 -1.1111 -0.2049
H 3.6026 0.3827 0.4369
H 2.0281 1.6792 -0.4458
H 3.1950 0.4096 -2.2275
H 1.6514 1.0941 -2.7110
H 1.7753 -1.1671 -3.5919
H 2.2085 -1.8251 -2.0299
H -0.4675 -0.5729 -2.7659
H -0.1339 -2.2641 -2.4598
H 0.5648 -1.6127 -0.1100
H -4.0282 -2.0798 -1.3026
H -3.5207 -0.3886 -1.2824
H -2.8679 -1.4978 -2.4901
H -1.2936 -3.9134 -1.7626
H -2.1798 -4.3432 -0.3080
H -0.4534 -4.0199 -0.2159
H -1.5604 -2.4144 2.1122
H -2.6708 -1.0513 1.9087
H -3.1899 -2.6922 1.5225
H -0.1974 1.0407 -1.2764

Vibrational wavenumbers, cm⁻¹: 40, 53, 68, 75, 91, 109, 130, 138, 143, 146, 169, 172, 175, 193, 197, 206, 208, 218, 224, 235, 245, 251, 267, 281, 292, 310, 324, 330, 363, 368, 406, 420, 467, 468, 532, 577, 640, 660, 682, 688, 690, 699, 710, 734, 741, 768, 779, 791, 801, 831, 840, 854, 857, 864, 869, 874, 881, 887, 914, 933, 937, 966, 968, 989, 1011, 1026, 1051, 1083, 1101, 1104, 1109, 1143, 1164, 1182, 1194, 1228, 1249, 1260, 1274, 1284, 1285, 1290, 1294, 1305, 1313, 1315, 1326, 1331, 1340, 1365, 1369, 1374, 1380, 1392, 1399, 1402, 1409, 1418, 1458, 1461, 1463, 1466, 1468, 1470, 1473, 1478, 1481, 1483, 1484, 1488, 1492, 1496, 1498, 1506, 1509, 3004, 3010, 3013, 3020, 3020, 3022, 3023, 3027, 3028, 3029, 3029, 3032, 3036, 3045, 3053, 3059, 3061, 3070, 3075, 3079, 3088, 3092, 3096, 3101, 3106, 3116, 3119, 3121, 3124, 3137, 3137, 3150
Zero-point energy: 282.8 kcal/mol
Entropy at 298.15 K (vibrations below 60 cm^-1 counted as 60): 671.8 J/(mol K)
Rotational constants (GHz): 0.321, 0.254, 0.198

CCC=C=CCC(C)=O, C8H12O:

21
CCC=C=CCC(C)=O
C 1.0964 0.4500 -2.4450
C 1.0671 -1.0539 -2.6553
C 0.8439 -1.8426 -1.3909
C 0.7425 -1.3162 -0.1966
C 0.6311 -0.7724 0.9883
C -0.6800 -0.3300 1.5661
C -0.6352 1.0694 2.1512
C -1.9723 1.7009 2.4429
O 0.4076 1.6397 2.3771
H 1.2553 0.9685 -3.3889
H 0.1570 0.7994 -2.0173
H 1.8933 0.7332 -1.7588
H 2.0041 -1.3869 -3.1081
H 0.2814 -1.3177 -3.3674
H 0.7686 -2.9208 -1.4864
H 1.5146 -0.6111 1.5935
H -1.4757 -0.3879 0.8222
H -0.9837 -0.9895 2.3874
H -2.6588 0.9775 2.8815
H -1.8456 2.5538 3.1022
H -2.4115 2.0368 1.5023

Vibrational wavenumbers, cm⁻¹: 28, 40, 66, 111, 127, 168, 184, 252, 311, 359, 364, 464, 536, 585, 631, 690, 796, 833, 843, 880, 898, 950, 1004, 1042, 1084, 1104, 1107, 1159, 1184, 1220, 1292, 1296, 1350, 1372, 1396, 1419, 1448, 1468, 1475, 1487, 1494, 1502, 1509, 1779, 2028, 3010, 3029, 3043, 3043, 3059, 3083, 3114, 3117, 3125, 3139, 3163, 3168
Zero-point energy: 112.1 kcal/mol
Entropy at 298.15 K (vibrations below 60 cm^-1 counted as 60): 434.8 J/(mol K)
Rotational constants (GHz): 3.100, 0.691, 0.646

CS(=O)(=O)C/C=C\c1cccc(N)c1, C10H13NO2S:

27
CS(=O)(=O)C/C=C\c1cccc(N)c1
C -0.9368 1.5961 3.3301
S -0.4235 -0.0226 2.8427
O 0.9609 0.0564 2.4685
O -0.8352 -0.9502 3.8553
C -1.4034 -0.3276 1.3810
C -1.1848 -1.7165 0.8732
C -0.5892 -2.0358 -0.2831
C 0.0216 -1.1106 -1.2538
C -0.2374 -1.2804 -2.6174
C 0.3178 -0.4009 -3.5373
C 1.1393 0.6393 -3.1208
C 1.4277 0.8000 -1.7650
N 2.2197 1.8618 -1.3219
C 0.8685 -0.0831 -0.8394
H -0.3506 1.8369 4.2136
H -0.7162 2.2964 2.5290
H -1.9957 1.5823 3.5716
H -1.1373 0.4301 0.6458
H -2.4386 -0.1932 1.6992
H -1.5852 -2.5094 1.4903
H -0.5841 -3.0832 -0.5623
H -0.8780 -2.0866 -2.9477
H 0.1110 -0.5235 -4.5912
H 1.5649 1.3219 -3.8449
H 2.8895 2.1890 -1.9981
H 2.6515 1.7015 -0.4264
H 1.1237 0.0119 0.2086

Vibrational wavenumbers, cm⁻¹: 37, 46, 65, 109, 123, 200, 208, 217, 228, 304, 307, 327, 378, 384, 422, 462, 472, 498, 529, 538, 585, 645, 667, 706, 723, 756, 773, 792, 814, 892, 910, 944, 959, 974, 983, 984, 998, 1013, 1046, 1093, 1136, 1171, 1183, 1187, 1200, 1266, 1274, 1304, 1345, 1352, 1358, 1372, 1433, 1456, 1464, 1465, 1493, 1534, 1634, 1653, 1669, 1693, 3054, 3062, 3127, 3155, 3168, 3173, 3174, 3181, 3184, 3191, 3201, 3561, 3664
Zero-point energy: 136.7 kcal/mol
Entropy at 298.15 K (vibrations below 60 cm^-1 counted as 60): 487.3 J/(mol K)
Rotational constants (GHz): 1.170, 0.360, 0.298

C=Cc1ccncc1CO, C8H9NO:

19
C=Cc1ccncc1CO
C -1.7658 1.8817 1.1681
C -1.0060 1.3453 0.2092
C -0.0600 0.2407 0.4338
C 0.5667 0.0474 1.6634
C 1.4428 -1.0165 1.8295
N 1.7379 -1.8918 0.8663
C 1.1384 -1.6986 -0.3106
C 0.2477 -0.6669 -0.5910
C -0.3508 -0.5532 -1.9641
O 0.1105 0.5926 -2.6727
H -2.4429 2.6934 0.9473
H -1.7426 1.5172 2.1861
H -1.0791 1.7166 -0.8044
H 0.3918 0.7311 2.4818
H 1.9375 -1.1702 2.7798
H 1.3787 -2.4161 -1.0877
H -1.4317 -0.4395 -1.9062
H -0.1420 -1.4660 -2.5274
H 1.0688 0.5529 -2.7010

Vibrational wavenumbers, cm⁻¹: 84, 100, 136, 172, 249, 290, 304, 358, 430, 467, 525, 568, 653, 675, 764, 803, 854, 862, 948, 952, 978, 1000, 1034, 1046, 1054, 1088, 1169, 1199, 1224, 1267, 1277, 1326, 1334, 1373, 1422, 1449, 1455, 1518, 1527, 1597, 1641, 1680, 3034, 3105, 3152, 3152, 3175, 3187, 3201, 3245, 3836
Zero-point energy: 97.1 kcal/mol
Entropy at 298.15 K (vibrations below 60 cm^-1 counted as 60): 392.2 J/(mol K)
Rotational constants (GHz): 1.632, 1.378, 0.792